Calculated positions (Å) and forces (eV/Å, ±0.009), distorted molecules. Atoms in the order of the SMILES, hydrogens last

## C=C(C)[C@@H]1C=C[C@@H](C(=O)O)C=C1

Energy above the relaxed shape: 0.607 eV

24
positions, forces
C -0.167 -3.146 -1.356 1.107 0.553 -0.455
C 0.300 -1.921 -0.994 -1.857 -1.774 -0.887
C 1.603 -1.411 -1.469 -0.173 0.507 0.875
C -0.627 -1.043 -0.171 1.339 -0.277 1.897
C -1.008 0.199 -0.889 1.300 2.243 1.916
C -0.639 1.440 -0.411 -1.627 -1.327 -2.228
C 0.099 1.683 0.839 1.840 0.647 0.212
C -0.608 2.702 1.730 1.407 1.096 -5.348
O -0.986 2.540 2.796 -1.634 -0.867 5.141
O -0.781 3.881 1.046 -0.492 0.616 0.850
C 0.429 0.443 1.609 0.615 2.114 1.403
C 0.127 -0.747 1.207 -1.723 -2.124 -2.435
H -1.135 -3.504 -1.038 -0.001 -0.013 0.037
H 0.425 -3.789 -2.041 -0.454 0.409 0.661
H 2.121 -2.105 -2.089 0.298 -0.551 -0.358
H 2.180 -1.198 -0.579 0.543 0.139 0.094
H 1.487 -0.480 -1.994 -0.058 0.456 -0.278
H -1.519 -1.643 0.075 0.254 0.185 -0.128
H -1.543 0.117 -1.803 -0.362 -0.033 -0.641
H -0.942 2.316 -1.013 0.288 -0.489 0.534
H 1.095 2.170 0.548 -1.164 -0.357 0.377
H -1.272 4.497 1.654 0.700 -0.940 -0.793
H 0.925 0.601 2.580 -0.233 -0.108 -0.558
H 0.363 -1.631 1.777 0.088 -0.107 0.109

## O=C1[C@@H](C2CC2)CC[C@H]1[C@@H]1CO1

Energy above the relaxed shape: 11.206 eV

26
positions, forces
O 1.250 -0.476 -1.816 0.761 -2.332 -11.338
C 1.078 0.044 -0.856 1.013 0.755 12.649
C 0.612 1.271 -0.165 -9.374 -4.342 -1.046
C -0.629 1.680 -1.051 -3.442 -1.564 5.342
C -2.049 0.849 -0.909 2.255 8.812 -9.372
C -1.877 2.416 -0.584 8.893 -12.188 8.169
C -0.049 0.727 1.355 9.509 -3.498 -6.789
C 1.344 -0.060 1.646 -3.549 -1.881 0.612
C 1.524 -0.893 0.397 -1.077 0.167 1.190
C 0.685 -2.133 0.532 1.194 -2.176 -0.071
C 0.200 -2.628 -0.828 -4.051 -10.509 18.182
O -0.668 -2.075 0.181 -0.620 1.958 -0.218
H 1.132 2.065 -0.277 4.434 5.079 0.563
H -0.394 1.946 -1.949 1.502 1.009 -5.534
H -2.036 0.130 -0.280 -0.504 -4.808 3.848
H -2.325 0.876 -2.153 0.068 -1.226 4.015
H -2.417 2.960 -0.986 -8.312 9.196 -7.551
H -1.914 2.509 0.473 0.054 0.431 0.894
H 0.033 1.549 1.757 -0.907 7.880 5.150
H -0.775 0.087 1.203 -3.849 -2.435 -0.375
H 1.019 -0.705 2.477 0.946 -0.078 0.108
H 2.154 0.522 1.933 1.214 1.442 0.426
H 2.452 -1.359 0.133 1.136 0.482 0.233
H 1.079 -2.953 1.593 -1.445 2.389 -3.501
H -0.074 -3.829 -0.554 1.249 2.819 -2.031
H 0.410 -2.421 -1.640 2.906 4.619 -13.555